Acidities of COC(=O)c1cccc(C(=O)CBr)c1 (computed, isolated molecules, 298.15 K, from a machine-learned potential, ±0.6 kcal/mol)

ion formed	atom	deprotonation enthalpy (kcal/mol)
COC(=O)c1cccc(C(=O)[CH-]Br)c1	C	347.1